Calculated tautomeric equilibria (gas phase, 298.15 K, machine-learned potential, ±0.4 kcal/mol)

tautomer A,tautomer B,ΔH (A to B) (kcal/mol),ΔG (A to B) (kcal/mol)
Nc1ccc(CO)[nH]1,N=C1CC=C(CO)N1,6.5,7.1
Nc1ccc(CO)[nH]1,NC1=NC(CO)=CC1,3.6,4.3
CS(=O)(=O)c1ccc(O)cn1,CS(=O)(=O)C1=NCC(=O)C=C1,18.8,18.1
NC(=O)N1CCN(O)CC1,N=C(O)N1CCN(O)CC1,14.8,14.7
C=CCNC(=O)NCN,C=CCNC(O)=NCN,13.4,13.6
C=CCNC(=O)NCN,C=CCN=C(O)NCN,16.9,17.3
CSc1nc(C(C)=O)co1,C=C(O)c1coc(SC)n1,10.9,11.6